Calculated tautomers (isolated molecules, 298.15 K, machine-learned potential, ±0.02 eV)

tautomer A: tautomer B | ΔH (A to B) (eV) | ΔG (A to B) (eV) | B at equilibrium (%)
- C=CC=C(Cl)C(=O)C(C)C: C=CC=C(Cl)C(O)=C(C)C | 0.423 | 0.393 | <1
- NC(=O)C1CN(O)CCO1: NC(O)=C1CN(O)CCO1 | 1.097 | 1.089 | <1
- NC(=O)C1CN(O)CCO1: N=C(O)C1CN(O)CCO1 | 0.550 | 0.563 | <1
- C#CCC(O)C(=O)CC(=C)C: C#CCC(O)=C(O)C=C(C)C | 0.250 | 0.255 | <1
- C#CCC(O)C(=O)CC(=C)C: C#CC=C(O)C(O)=CC(C)C | 0.127 | 0.133 | <1
- C#CCC(O)C(=O)CC(=C)C: C#CC=C(O)C(O)C=C(C)C | 0.250 | 0.223 | <1
- C#CCC(O)C(=O)CC(=C)C: C#CCC(=O)C(=O)CC(C)C | -0.339 | -0.361 | >99
- NC(CO)C(=O)OCC(=O)O: NC(=CO)C(O)OC=C(O)O | 1.930 | 1.947 | <1
- NC(CO)C(=O)OCC(=O)O: N=C(CO)C(O)OCC(=O)O | 0.753 | 0.803 | <1
- NC(CO)C(=O)OCC(=O)O: NC(C=O)C(O)OCC(=O)O | 0.701 | 0.690 | <1
- NC(CO)C(=O)OCC(=O)O: NC(CO)=C(O)OCC(=O)O | 1.167 | 1.150 | <1
- CCC(=O)CCC(=O)SC: CCC(=O)CC=C(O)SC | 0.745 | 0.772 | <1
- CCC(=O)CCC(=O)SC: CCC(O)=CCC(=O)SC | 0.394 | 0.424 | <1
- CCC(=O)CCC(=O)SC: CC=C(O)CC=C(O)SC | 1.302 | 1.304 | <1
- CCC(=O)CCC(=O)SC: CC=C(O)CCC(=O)SC | 0.437 | 0.456 | <1
- CC(C)(C)CNC(=O)C(N)F: CC(C)(C)CNC(O)C(=N)F | 0.890 | 0.894 | <1
- CC(C)(C)CNC(=O)C(N)F: CC(C)(C)CN=C(O)C(N)F | 0.644 | 0.642 | <1
- CC(C)(C)CNC(=O)C(N)F: CC(C)(C)CNC(O)=C(N)F | 1.361 | 1.353 | <1
- O=[N+]([O-])CC(CO)C(F)F: [O-][N+](O)=CC(CO)C(F)F | 0.472 | 0.484 | <1
- CCC1NC(=O)NC1=O: CCC1NC(=O)N=C1O | 0.691 | 0.704 | <1
- CCC1NC(=O)NC1=O: CCc1[nH]c(O)nc1O | 1.189 | 1.167 | <1
- CCC1NC(=O)NC1=O: CCc1[nH]c(=O)[nH]c1O | 1.015 | 0.958 | <1
- CCC1NC(=O)NC1=O: CCC1N=C(O)NC1=O | 0.677 | 0.689 | <1